**Effects of one substituent (calculated, gas phase, 298.15 K, from a machine-learned potential, ±0.5 kcal/mol)**

Bond dissociation enthalpy

substituent: molecule | product | bond dissociation enthalpy (kcal/mol)
- H: COC(=O)c1ccon1 | COC(=O)c1[c]con1 + [H] | 123.0
- methylthio: COC(=O)c1cc(SC)on1 | COC(=O)c1[c]c(SC)on1 + [H] | 122.9
- carboxy: COC(=O)c1cc(C(=O)O)on1 | COC(=O)c1[c]c(C(=O)O)on1 + [H] | 123.9
- chloro: COC(=O)c1cc(Cl)on1 | COC(=O)c1[c]c(Cl)on1 + [H] | 124.0
- methyl: COC(=O)c1cc(C)on1 | COC(=O)c1[c]c(C)on1 + [H] | 122.7

- 4-chlorophenyl: CC(C)(C)c1cccc(-c2ccc(Cl)cc2)c1 | CC(C)(C)c1[c]ccc(-c2ccc(Cl)cc2)c1 + [H] | 111.7
- H: tert-butylbenzene (CC(C)(C)c1ccccc1) | CC(C)(C)c1[c]cccc1 + [H] | 111.2
- methylthio: CSc1cccc(C(C)(C)C)c1 | CSc1cc[c]c(C(C)(C)C)c1 + [H] | 111.6
- acetoxy: CC(=O)Oc1cccc(C(C)(C)C)c1 | CC(=O)Oc1cc[c]c(C(C)(C)C)c1 + [H] | 112.0
- methoxy: COc1cccc(C(C)(C)C)c1 | COc1cc[c]c(C(C)(C)C)c1 + [H] | 112.3

Loss of water

substituent: molecule | product | reaction enthalpy (kcal/mol)
- H: O=C(O)CCCCO | C=CCCC(=O)O + O | 10.3
- propargyl: C#CCC(CO)CCC(=O)O | C#CCC(=C)CCC(=O)O + O | 9.5
- phenyl: O=C(O)CCC(CO)c1ccccc1 | C=C(CCC(=O)O)c1ccccc1 + O | 6.8
- 4-pyridyl: O=C(O)CCC(CO)c1ccncc1 | C=C(CCC(=O)O)c1ccncc1 + O | 7.4
- phenoxy: O=C(O)CCC(CO)Oc1ccccc1 | C=C(CCC(=O)O)Oc1ccccc1 + O | 6.6